Electron affinities of radicals, calculated (isolated molecules, 298.15 K, ±0.5 kcal/mol)

| radical | anion | electron affinity (kcal/mol) |
| --- | --- | --- |
| [CH2]C(=O)NCC#CCC(F)(F)F | [CH2-]C(=O)NCC#CCC(F)(F)F | 41.6 |
| C=CC(OC=CC[O])OC(C)=O | C=CC(OC=CC[O-])OC(C)=O | 53.0 |
| [CH2]C(=O)OC(C=C)OC=CCO | C=CC(OC=CCO)OC([CH2-])=O | 54.4 |
| CC(CBr)(c1cn[nH]c1)C(C=N[O])C(F)(F)F | CC(CBr)(c1cn[nH]c1)C(C=N[O-])C(F)(F)F | 56.2 |
| CC(=O)[N]CC#CCC(F)(F)F | CC(=O)[N-]CC#CCC(F)(F)F | 70.2 |
| CC(CBr)(C1=C[N]N=C1)C(C=NO)C(F)(F)F | CC(CBr)(c1cn[n-]c1)C(C=NO)C(F)(F)F | 81.5 |
| C=CC1CN(C([O])=O)CCO1 | C=CC1CN(C(=O)[O-])CCO1 | 81.6 |